Conformers, computed (gas phase, atoms numbered as in the SMILES, hydrogens last, ±0.4 kJ/mol):

CC(=O)[C@@H]1C[C@@H](N)[C@H]2NCC[C@H]2N1

conformer	shape	relative energy (kJ/mol)
1	C1-C2-C4-C5 -45°; C5-C6-N7-H21 -167°; C2 on C4 axial; N7 on C6 equatorial; N9 on C8 axial; C11 on C12 equatorial	0.00
2	C1-C2-C4-C5 -54°; C5-C6-N7-H21 74°	5.24
3	C1-C2-C4-C5 171°; C5-C6-N7-H21 -161°; C2 on C4 axial; N7 on C6 equatorial; N9 on C8 axial; C11 on C12 equatorial	7.00
4	C1-C2-C4-C5 -53°; C5-C6-N7-H21 56°	7.13
5	C1-C2-C4-C5 -45°; C5-C6-N7-H21 -69°	11.94

CC(=O)[C@@H]1C[C@@H](/N=C\[C@@]2(CNN)CCCCS2)[C@](N)([Si](C)(C)C)C1

conformer	shape	relative energy (kJ/mol)
1	C1-C2-C4-C5 -169°; C5-C6-N7-C8 -101°; N7-C8-C9-C10 54°; C8-C9-C10-N11 58°; C9-C10-N11-N12 97°; C8 on C9 equatorial; C10 on C9 axial	0.00
2	C1-C2-C4-C5 173°; C5-C6-N7-C8 -119°; N7-C8-C9-C10 61°; C8-C9-C10-N11 59°; C9-C10-N11-N12 97°; C8 on C9 equatorial; C10 on C9 axial	14.63
3	C1-C2-C4-C5 -166°; C5-C6-N7-C8 -117°; N7-C8-C9-C10 21°; C8-C9-C10-N11 83°; C9-C10-N11-N12 -71°; C8 on C9 axial; C10 on C9 equatorial; hydrogen bond N12-H···O3 2.18 Å	22.41
4	C1-C2-C4-C5 -169°; C5-C6-N7-C8 -80°; N7-C8-C9-C10 92°; C8-C9-C10-N11 169°; C9-C10-N11-N12 -179°	30.42
5	C1-C2-C4-C5 -165°; C5-C6-N7-C8 -124°; N7-C8-C9-C10 -99°; C8-C9-C10-N11 63°; C9-C10-N11-N12 -171°	31.85

CC(=O)[C@@H]1C[C@H](/N=C/[C@@]2(CNN)CCCCS2)[C@](N)([Si](C)(C)C)C1

conformer	shape	relative energy (kJ/mol)
1	C1-C2-C4-C5 -65°; C5-C6-N7-C8 98°; N7-C8-C9-C10 -143°; C8-C9-C10-N11 77°; C9-C10-N11-N12 -59°; C8 on C9 axial; C10 on C9 equatorial	0.00
2	C1-C2-C4-C5 180°; C5-C6-N7-C8 114°; N7-C8-C9-C10 -107°; C8-C9-C10-N11 -52°; C9-C10-N11-N12 178°; C8 on C9 axial; C10 on C9 equatorial	0.16
3	C1-C2-C4-C5 -67°; C5-C6-N7-C8 127°; N7-C8-C9-C10 123°; C8-C9-C10-N11 -69°; C9-C10-N11-N12 66°; C8 on C9 equatorial; C10 on C9 axial	3.54
4	C1-C2-C4-C5 73°; C5-C6-N7-C8 119°; N7-C8-C9-C10 1°; C8-C9-C10-N11 70°; C9-C10-N11-N12 -179°; C8 on C9 equatorial; C10 on C9 axial	9.59
5	C1-C2-C4-C5 -179°; C5-C6-N7-C8 111°; N7-C8-C9-C10 -140°; C8-C9-C10-N11 64°; C9-C10-N11-N12 -84°	12.99

CC(=O)[C@@H]1C[C@@H](NC(=O)[C@@H]2NCNc3ccncc32)OO1

conformer	shape	relative energy (kJ/mol)
1	C1-C2-C4-C5 139°; C5-C6-N7-C8 -157°; C6-N7-C8-O9 11°; N7-C8-C10-N11 -25°	0.00
2	C1-C2-C4-C5 140°; C5-C6-N7-C8 -155°; C6-N7-C8-O9 11°; N7-C8-C10-N11 -13°	0.25
3	C1-C2-C4-C5 137°; C5-C6-N7-C8 31°; C6-N7-C8-O9 -11°; N7-C8-C10-N11 142°	1.46
4	C1-C2-C4-C5 139°; C5-C6-N7-C8 31°; C6-N7-C8-O9 -5°; N7-C8-C10-N11 -142°	3.87
5	C1-C2-C4-C5 141°; C5-C6-N7-C8 32°; C6-N7-C8-O9 -12°; N7-C8-C10-N11 -45°	4.88

CC(=O)[C@@H]1C[C@@H](NC(=O)[C@H]2NCNc3ccncc32)OO1

conformer	shape	relative energy (kJ/mol)
1	C1-C2-C4-C5 143°; C5-C6-N7-C8 -155°; C6-N7-C8-O9 10°; N7-C8-C10-N11 -147°	0.00
2	C1-C2-C4-C5 140°; C5-C6-N7-C8 -62°; C6-N7-C8-O9 -9°; N7-C8-C10-N11 147°; hydrogen bond N11-H···O9 2.20 Å	3.73
3	C1-C2-C4-C5 141°; C5-C6-N7-C8 -144°; C6-N7-C8-O9 5°; N7-C8-C10-N11 145°	4.05
4	C1-C2-C4-C5 141°; C5-C6-N7-C8 32°; C6-N7-C8-O9 -9°; N7-C8-C10-N11 -144°	5.20
5	C1-C2-C4-C5 141°; C5-C6-N7-C8 -156°; C6-N7-C8-O9 12°; N7-C8-C10-N11 42°	5.44

CC(=O)[C@@H]1C[C@H](NC(=O)[C@@H]2NCNc3ccncc32)OO1

conformer	shape	relative energy (kJ/mol)
1	C1-C2-C4-C5 -101°; C5-C6-N7-C8 160°; C6-N7-C8-O9 -13°; N7-C8-C10-N11 -15°; hydrogen bond N7-H···O3 2.24 Å	0.00
2	C1-C2-C4-C5 174°; C5-C6-N7-C8 64°; C6-N7-C8-O9 12°; N7-C8-C10-N11 -18°	5.59
3	C1-C2-C4-C5 162°; C5-C6-N7-C8 76°; C6-N7-C8-O9 6°; N7-C8-C10-N11 -15°	6.15
4	C1-C2-C4-C5 92°; C5-C6-N7-C8 66°; C6-N7-C8-O9 2°; N7-C8-C10-N11 -148°; hydrogen bond N11-H···O9 2.18 Å	6.49
5	C1-C2-C4-C5 82°; C5-C6-N7-C8 73°; C6-N7-C8-O9 -7°; N7-C8-C10-N11 26°	13.40